Bonds broken and formed, computed (isolated molecules, 298.15 K, bond dissociation enthalpies in kcal/mol, from a machine-learned potential, ±0.6 kcal/mol)

CSC1CC(F)OC1=O + ammonia, N → NC1CC(F)OC1=O + methanethiol, CS; broken C-S in CSC1CC(F)OC1=O 66.9, N-H in ammonia, N 107.2; formed C-N in NC1CC(F)OC1=O 81.7, S-H in methanethiol, CS 86.1; ΔH 174.1 - 167.8 = 6.3 kcal/mol

CSC1CC(NC(C)=O)C(=O)O1 + hydrogen chloride, Cl → CSC1CC(Cl)C(=O)O1 + acetamide, CC(N)=O; broken C-N in CSC1CC(NC(C)=O)C(=O)O1 91.1, Cl-H in hydrogen chloride, Cl 103.0; formed C-Cl in CSC1CC(Cl)C(=O)O1 75.1, N-H in acetamide, CC(N)=O 111.6; ΔH 194.1 - 186.7 = 7.4 kcal/mol

CSC1CC(O)C(=O)O1 + hydrogen fluoride, F → O=C1OC(F)CC1O + methanethiol, CS; broken C-S in CSC1CC(O)C(=O)O1 72.8, F-H in hydrogen fluoride, F 136.3; formed C-F in O=C1OC(F)CC1O 117.6, S-H in methanethiol, CS 86.1; ΔH 209.1 - 203.7 = 5.4 kcal/mol

CSC1CC([N+](=O)[O-])C(=O)O1 + chloromethane, CCl → nitromethane, C[N+](=O)[O-] + CSC1CC(Cl)C(=O)O1; broken N-C in CSC1CC([N+](=O)[O-])C(=O)O1 50.4, C-Cl in chloromethane, CCl 83.6; formed N-C in nitromethane, C[N+](=O)[O-] 60.5, C-Cl in CSC1CC(Cl)C(=O)O1 75.1; ΔH 134.0 - 135.6 = -1.6 kcal/mol

CSC1CC(c2ccccc2)C(=O)O1 + methane, C → dimethyl sulfide, CSC + O=C1OCCC1c1ccccc1; broken S-C in CSC1CC(c2ccccc2)C(=O)O1 72.7, C-H in methane, C 104.7; formed S-C in dimethyl sulfide, CSC 72.8, C-H in O=C1OCCC1c1ccccc1 97.2; ΔH 177.4 - 170.0 = 7.4 kcal/mol